## Bonds broken and formed (computed, isolated molecules, 298.15 K, bond dissociation enthalpies in kJ/mol, from a machine-learned potential, ±2 kJ/mol)

CC#CC(N)(C#N)Cc1ccc(N)cc1 + F -> NF + CC#CC(N)(C#N)Cc1ccccc1
Broken: N-C in CC#CC(N)(C#N)Cc1ccc(N)cc1 437.3, F-H in F 570.3
Formed: N-F in NF 291.8, C-H in CC#CC(N)(C#N)Cc1ccccc1 472.3
ΔH = 1007.6 - 764.1 = 243.5 kJ/mol

CC#CCC(N)(C#N)Cc1ccccc1 + [H][H] -> CC(N)(C#N)Cc1ccccc1 + C#CC
Broken: C-C in CC#CCC(N)(C#N)Cc1ccccc1 528.6, H-H in [H][H] 435.4
Formed: C-H in CC(N)(C#N)Cc1ccccc1 433.3, C-H in C#CC 558.1
ΔH = 964.0 - 991.4 = -27.4 kJ/mol

CC#CCC(N)C#N + CCl -> CC#CCC(C)C#N + NCl
Broken: C-N in CC#CCC(N)C#N 333.0, C-Cl in CCl 349.7
Formed: C-C in CC#CCC(C)C#N 350.0, N-Cl in NCl 256.4
ΔH = 682.7 - 606.4 = 76.3 kJ/mol

CC(=O)C(C)(N)C#N + ClCl -> CC(=O)Cl + CC(N)(Cl)C#N
Broken: C-C in CC(=O)C(C)(N)C#N 269.5, Cl-Cl in ClCl 242.0
Formed: C-Cl in CC(=O)Cl 352.4, C-Cl in CC(N)(Cl)C#N 280.8
ΔH = 511.5 - 633.2 = -121.7 kJ/mol